## Bond dissociation enthalpy by substituent, calculated (isolated molecules, 298.15 K, machine-learned potential, ±0.5 kcal/mol)

substituent,molecule,product,bond dissociation enthalpy (kcal/mol)
amino,Nc1ccc2cccnc2c1,Nc1ccc2[c]ccnc2c1 + [H],112.1
cyclopropyl,c1cnc2cc(C3CC3)ccc2c1,[c]1ccnc2cc(C3CC3)ccc12 + [H],112.2
methyl,Cc1ccc2cccnc2c1,Cc1ccc2[c]ccnc2c1 + [H],112.3
isopropyl,CC(C)c1ccc2cccnc2c1,CC(C)c1ccc2[c]ccnc2c1 + [H],112.3
ethyl,CCc1ccc2cccnc2c1,CCc1ccc2[c]ccnc2c1 + [H],112.3
phenyl,c1ccc(-c2ccc3cccnc3c2)cc1,[c]1ccnc2cc(-c3ccccc3)ccc12 + [H],112.3
H,c1ccc2ncccc2c1,[c]1ccnc2ccccc12 + [H],112.4
vinyl,C=Cc1ccc2cccnc2c1,C=Cc1ccc2[c]ccnc2c1 + [H],112.4
hydroxymethyl,OCc1ccc2cccnc2c1,OCc1ccc2[c]ccnc2c1 + [H],112.4
acetamido,CC(=O)Nc1ccc2cccnc2c1,CC(=O)Nc1ccc2[c]ccnc2c1 + [H],112.4
mercapto,Sc1ccc2cccnc2c1,Sc1ccc2[c]ccnc2c1 + [H],112.4
acetoxy,CC(=O)Oc1ccc2cccnc2c1,CC(=O)Oc1ccc2[c]ccnc2c1 + [H],112.5
chloro,Clc1ccc2cccnc2c1,Clc1ccc2[c]ccnc2c1 + [H],112.5
bromo,Brc1ccc2cccnc2c1,Brc1ccc2[c]ccnc2c1 + [H],112.6
carboxy,O=C(O)c1ccc2cccnc2c1,O=C(O)c1ccc2[c]ccnc2c1 + [H],112.6
acetyl,CC(=O)c1ccc2cccnc2c1,CC(=O)c1ccc2[c]ccnc2c1 + [H],112.6
carbamoyl,NC(=O)c1ccc2cccnc2c1,NC(=O)c1ccc2[c]ccnc2c1 + [H],112.6
formyl,O=Cc1ccc2cccnc2c1,O=Cc1ccc2[c]ccnc2c1 + [H],112.7
cyano,N#Cc1ccc2cccnc2c1,N#Cc1ccc2[c]ccnc2c1 + [H],112.8
nitro,O=[N+]([O-])c1ccc2cccnc2c1,O=[N+]([O-])c1ccc2[c]ccnc2c1 + [H],112.8